Conformers, computed (gas phase, atoms numbered as in the SMILES, hydrogens last, ±0.4 kJ/mol):

**NCc1nc(CN[C@@H]2C[C@]([N+](=O)[O-])(C(F)(F)F)[C@H]2[N+](=O)[O-])ns1**

conformer  shape                                                                                      relative energy (kJ/mol)
1          H24-N1-C2-C3 -60°; N1-C2-C3-N4 25°; N4-C5-C6-N7 -40°; C5-C6-N7-C8 -65°; C6-N7-C8-C9 -179°  0.0
2          H24-N1-C2-C3 55°; N1-C2-C3-N4 -55°; N4-C5-C6-N7 59°; C5-C6-N7-C8 62°; C6-N7-C8-C9 -79°     3.1
3          H24-N1-C2-C3 -55°; N1-C2-C3-N4 51°; N4-C5-C6-N7 46°; C5-C6-N7-C8 -172°; C6-N7-C8-C9 -75°   6.1
4          H24-N1-C2-C3 62°; N1-C2-C3-N4 58°; N4-C5-C6-N7 48°; C5-C6-N7-C8 -172°; C6-N7-C8-C9 -74°    6.2
5          H24-N1-C2-C3 -58°; N1-C2-C3-N4 57°; N4-C5-C6-N7 49°; C5-C6-N7-C8 -174°; C6-N7-C8-C9 -74°   9.1

**CP(C)[C@@H]1SCC[C@H]1[Si](C)(C)CC(N)=O**

conformer  shape                                                                                                     relative energy (kJ/mol)
1          C1-P2-C4-S5 -53°; C7-C8-Si9-C10 -52°; C8-Si9-C12-C13 74°; Si9-C12-C13-N14 -92°; C12-C13-N14-H36 -176°     0.0
2          C1-P2-C4-S5 -45°; C7-C8-Si9-C10 -148°; C8-Si9-C12-C13 -67°; Si9-C12-C13-N14 -107°; C12-C13-N14-H36 -176°  7.4
3          C1-P2-C4-S5 -63°; C7-C8-Si9-C10 -45°; C8-Si9-C12-C13 93°; Si9-C12-C13-N14 -96°; C12-C13-N14-H36 -3°       7.7
4          C1-P2-C4-S5 57°; C7-C8-Si9-C10 80°; C8-Si9-C12-C13 -64°; Si9-C12-C13-N14 -103°; C12-C13-N14-H36 -179°     7.9
5          C1-P2-C4-S5 -51°; C7-C8-Si9-C10 62°; C8-Si9-C12-C13 -55°; Si9-C12-C13-N14 -96°; C12-C13-N14-H36 -178°     8.4

**C=C([C@@]12CO[C@@H]1C2)S(=O)(=O)CS(=O)(=O)NC(=O)OC**

conformer  shape                                                                                                                                 relative energy (kJ/mol)
1          C1-C2-C3-C4 -68°; C1-C2-S8-O9 19°; C2-S8-C11-S12 -68°; S8-C11-S12-O13 -178°; C11-S12-N15-C16 -52°                                     0.0
2          C1-C2-C3-C4 124°; C1-C2-S8-O9 1°; C2-S8-C11-S12 -53°; S8-C11-S12-O13 69°; C11-S12-N15-C16 -56°                                        2.7
3          C1-C2-C3-C4 122°; C1-C2-S8-O9 -172°; C2-S8-C11-S12 63°; S8-C11-S12-O13 171°; C11-S12-N15-C16 51°                                      6.5
4          C1-C2-C3-C4 72°; C1-C2-S8-O9 128°; C2-S8-C11-S12 72°; S8-C11-S12-O13 -50°; C11-S12-N15-C16 61°                                        8.2
5          C1-C2-C3-C4 137°; C1-C2-S8-O9 -120°; C2-S8-C11-S12 -66°; S8-C11-S12-O13 50°; C11-S12-N15-C16 -173°; hydrogen bond N15-H···O10 1.99 Å  14.8

**CCCC(=O)C(=O)COC(C)=O**

conformer  shape                                                                                      relative energy (kJ/mol)
1          C1-C2-C3-C4 180°; C2-C3-C4-O5 0°; C3-C4-C6-O7 -8°; C4-C6-C8-O9 -177°; C6-C8-O9-C10 72°     0.0
2          C1-C2-C3-C4 -71°; C2-C3-C4-O5 -10°; C3-C4-C6-O7 7°; C4-C6-C8-O9 178°; C6-C8-O9-C10 -72°    0.6
3          C1-C2-C3-C4 177°; C2-C3-C4-O5 102°; C3-C4-C6-O7 -17°; C4-C6-C8-O9 -175°; C6-C8-O9-C10 70°  1.1
4          C1-C2-C3-C4 179°; C2-C3-C4-O5 -96°; C3-C4-C6-O7 -3°; C4-C6-C8-O9 -179°; C6-C8-O9-C10 73°   2.4
5          C1-C2-C3-C4 70°; C2-C3-C4-O5 13°; C3-C4-C6-O7 -37°; C4-C6-C8-O9 -27°; C6-C8-O9-C10 -49°    3.1

**C=CCCCOS(C)(=O)=O**

conformer  shape                                                                                       relative energy (kJ/mol)
1          C1-C2-C3-C4 -106°; C2-C3-C4-C5 69°; C3-C4-C5-O6 69°; C4-C5-O6-S7 -155°; C5-O6-S7-C8 -173°   0.0
2          C1-C2-C3-C4 -112°; C2-C3-C4-C5 -55°; C3-C4-C5-O6 -58°; C4-C5-O6-S7 161°; C5-O6-S7-C8 -180°  2.7
3          C1-C2-C3-C4 119°; C2-C3-C4-C5 -179°; C3-C4-C5-O6 -64°; C4-C5-O6-S7 177°; C5-O6-S7-C8 179°   2.8
4          C1-C2-C3-C4 117°; C2-C3-C4-C5 178°; C3-C4-C5-O6 64°; C4-C5-O6-S7 -176°; C5-O6-S7-C8 -179°   2.9

**C=CC[C@@H]1C=CCOO1**

conformer  shape                                relative energy (kJ/mol)
1          C1-C2-C3-C4 117°; C2-C3-C4-C5 -71°   0.0
2          C1-C2-C3-C4 122°; C2-C3-C4-C5 -174°  0.8
3          C1-C2-C3-C4 -122°; C2-C3-C4-C5 54°   2.0
4          C1-C2-C3-C4 116°; C2-C3-C4-C5 -65°   2.2
5          C1-C2-C3-C4 -112°; C2-C3-C4-C5 -57°  2.5